Acidities of CCC=CC(=O)OO, calculated (isolated molecules, 298.15 K, machine-learned potential, ±1.9 kJ/mol)

{"ion_formed": "CCC=CC(=O)O[O-]", "atom": "O", "deprotonation_enthalpy_kj_per_mol": 1491.9}